**Effects of one substituent (computed, gas phase, 298.15 K, ±0.5 kcal/mol)**

Bond dissociation enthalpy:

substituent: molecule, product, bond dissociation enthalpy (kcal/mol)
aminomethyl: C#CC1CCN(CN)C1, C#CC1C[CH]N(CN)C1 + [H], 90.3
cyclopropyl: C#CC1CCN(C2CC2)C1, C#CC1C[CH]N(C2CC2)C1 + [H], 91.3
amino: C#CC1CCN(N)C1, C#CC1C[CH]N(N)C1 + [H], 91.4
hydroxymethyl: C#CC1CCN(CO)C1, C#CC1C[CH]N(CO)C1 + [H], 91.8
hydroxy: C#CC1CCN(O)C1, C#CC1C[CH]N(O)C1 + [H], 93.9

Proton affinity:

substituent: molecule, product, proton affinity (kcal/mol)
nitro: C=CCNC(=O)C[N+](=O)[O-], C=CCNC(=[OH+])C[N+](=O)[O-], 204.4
phenoxy: C=CCNC(=O)COc1ccccc1, C=CCNC(=[OH+])COc1ccccc1, 213.4
methoxy: C=CCNC(=O)COC, C=CCNC(=[OH+])COC, 216.2
isopropyl: C=CCNC(=O)CC(C)C, C=CCNC(=[OH+])CC(C)C, 217.7
dimethylamino: C=CCNC(=O)CN(C)C, C=CCNC(=[OH+])CN(C)C, 223.3